Geometry and vibrations of C1CC[C@@H]2OCC[C@H]3OCCC[C@]23OC1, C12H20O3 (computed, gas phase, Å, at the energy minimum):

Harmonic vibrations (cm^-1): 106, 132, 153, 183, 200, 210, 247, 284, 307, 327, 347, 369, 397, 434, 445, 460, 525, 534, 564, 601, 621, 637, 713, 794, 821, 857, 865, 872, 905, 930, 943, 950, 966, 982, 999, 1040, 1052, 1068, 1086, 1104, 1113, 1131, 1137, 1148, 1159, 1190, 1191, 1203, 1228, 1240, 1253, 1263, 1276, 1277, 1298, 1314, 1332, 1339, 1353, 1365, 1374, 1382, 1385, 1392, 1395, 1400, 1416, 1421, 1441, 1444, 1480, 1488, 1491, 1496, 1504, 1507, 1516, 1520, 1523, 2970, 2975, 2994, 3000, 3015, 3030, 3040, 3044, 3048, 3051, 3070, 3074, 3079, 3093, 3097, 3099, 3101, 3110, 3115, 3125
Zero-point energy: 198.1 kcal/mol
Entropy at 298.15 K (vibrations below 60 cm^-1 counted as 60): 446.6 J/(mol K)
Rotational constants (GHz): 0.835, 0.641, 0.468

35
C12H20O3
H -1.628 -0.290 -1.002
H 3.099 0.643 1.669
H 1.410 -1.405 -2.488
C -2.688 -0.673 1.141
H 1.528 1.456 -0.127
C 1.103 -0.532 -1.914
O 0.550 -1.079 -0.730
H -2.111 2.039 -1.387
H -1.764 -2.390 2.103
H 1.554 -0.408 3.217
H -0.736 -0.223 -2.996
C 2.335 -0.012 1.247
C -1.569 -1.722 1.266
H -0.816 2.554 -0.330
H 0.763 1.471 1.448
C -1.113 1.776 -1.036
H -0.479 -0.219 2.288
O -2.186 0.605 0.745
H 2.655 -1.660 2.613
C 0.075 -0.146 0.236
H 2.795 -0.586 0.442
H -0.537 2.330 -3.032
C -0.131 1.722 -2.223
H -1.474 -2.326 0.365
C 0.180 0.328 -2.775
C -0.290 -0.955 1.495
H -3.446 -0.998 0.422
C -1.242 0.460 -0.302
H 2.009 0.042 -1.684
H -3.170 -0.504 2.101
O 0.773 -1.781 1.900
C 1.861 -0.975 2.327
H 0.699 0.455 -3.729
H 0.816 2.191 -1.949
C 1.178 0.814 0.679